# Computed conformers (isolated molecules, atoms numbered as in the SMILES, hydrogens last, machine-learned potential, ±0.1 kcal/mol)

## Cc1c(N)nnc(O)c1C(=O)C(C)C

conformer: shape, ΔE (kcal/mol)
- 1: C2-C3-N4-H18 168°; N6-C7-O8-H20 1°; C7-C9-C10-O11 121°; C9-C10-C12-C13 162°, 0.00
- 2: C2-C3-N4-H18 -169°; N6-C7-O8-H20 -1°; C7-C9-C10-O11 -132°; C9-C10-C12-C13 52°, 0.19
- 3: C2-C3-N4-H18 168°; N6-C7-O8-H20 -1°; C7-C9-C10-O11 -118°; C9-C10-C12-C13 75°, 0.28
- 4: C2-C3-N4-H18 -168°; N6-C7-O8-H20 1°; C7-C9-C10-O11 126°; C9-C10-C12-C13 -178°, 0.46
- 5: C2-C3-N4-H18 39°; N6-C7-O8-H20 1°; C7-C9-C10-O11 117°; C9-C10-C12-C13 -12°, 1.98

## O=C(OC[C@@](/C=N\O)(C1CCCCC1)n1cncn1)c1nc[nH]n1

- 1: O1-C2-O3-C4 0°; C2-O3-C4-C5 134°; O3-C4-C5-C6 53°; C4-C5-C6-N7 64°; C6-N7-O8-H28 -180°; C5 on C9 equatorial, 0.00
- 2: O1-C2-O3-C4 1°; C2-O3-C4-C5 167°; O3-C4-C5-C6 -176°; C4-C5-C6-N7 65°; C6-N7-O8-H28 -180°; C5 on C9 equatorial, 0.79
- 3: O1-C2-O3-C4 -1°; C2-O3-C4-C5 -174°; O3-C4-C5-C6 168°; C4-C5-C6-N7 -171°; C6-N7-O8-H28 176°; C5 on C9 equatorial, 3.14
- 4: O1-C2-O3-C4 0°; C2-O3-C4-C5 -123°; O3-C4-C5-C6 -53°; C4-C5-C6-N7 168°; C6-N7-O8-H28 -179°; C5 on C9 equatorial, 3.20
- 5: O1-C2-O3-C4 0°; C2-O3-C4-C5 -98°; O3-C4-C5-C6 47°; C4-C5-C6-N7 -82°; C6-N7-O8-H28 179°; C5 on C9 equatorial, 3.86

## O=C(O)/C(=N\C1(OC(F)(F)F)CCSCC1)c1ccncn1

- 1: O1-C2-O3-H23 0°; O1-C2-C4-N5 75°; C4-N5-C6-O7 33°; N5-C6-O7-C8 75°; C6-O7-C8-F9 -42°; N5 on C6 equatorial; O7 on C6 axial, 0.00
- 2: O1-C2-O3-H23 0°; O1-C2-C4-N5 103°; C4-N5-C6-O7 -25°; N5-C6-O7-C8 -84°; C6-O7-C8-F9 45°; N5 on C6 axial; O7 on C6 equatorial, 0.31
- 3: O1-C2-O3-H23 1°; O1-C2-C4-N5 74°; C4-N5-C6-O7 28°; N5-C6-O7-C8 -157°; C6-O7-C8-F9 -51°; N5 on C6 axial; O7 on C6 equatorial, 0.38
- 4: O1-C2-O3-H23 0°; O1-C2-C4-N5 -106°; C4-N5-C6-O7 24°; N5-C6-O7-C8 -156°; C6-O7-C8-F9 -49°; N5 on C6 axial; O7 on C6 equatorial, 1.17

## C=Cc1cccc(C#C[C@@H]2CC[C@@H]([N+](=O)[O-])[C@@H]3CCC[C@H]3C2)c1

- 1: C1-C2-C3-C4 -180°; C12-C13-N14-O15 -122°, 0.00
- 2: C1-C2-C3-C4 4°; C12-C13-N14-O15 -118°, 0.05
- 3: C1-C2-C3-C4 -177°; C12-C13-N14-O15 -123°, 0.44
- 4: C1-C2-C3-C4 173°; C12-C13-N14-O15 66°, 0.63
- 5: C1-C2-C3-C4 173°; C12-C13-N14-O15 -119°, 1.60

## C=Cc1cccc(C#C[C@@H]2CC[C@@H]([N+](=O)[O-])[C@H]3CCC[C@@H]3C2)c1

- 1: C1-C2-C3-C4 168°; C12-C13-N14-O15 66°, 0.00
- 2: C1-C2-C3-C4 -9°; C12-C13-N14-O15 65°, 0.00
- 3: C1-C2-C3-C4 169°; C12-C13-N14-O15 66°, 0.01
- 4: C1-C2-C3-C4 -169°; C12-C13-N14-O15 55°, 0.34
- 5: C1-C2-C3-C4 4°; C12-C13-N14-O15 101°, 1.65

## CCn1cc2ccnc(S(=O)(=O)Nc3cn[nH]c3Br)c2n1

- 1: C1-C2-N3-C4 110°; N8-C9-S10-O11 18°; C9-S10-N13-C14 -59°; S10-N13-C14-C15 -39°, 0.00
- 2: C1-C2-N3-C4 109°; N8-C9-S10-O11 20°; C9-S10-N13-C14 -59°; S10-N13-C14-C15 -35°, 0.02
- 3: C1-C2-N3-C4 -111°; N8-C9-S10-O11 -138°; C9-S10-N13-C14 -64°; S10-N13-C14-C15 -57°, 0.55
- 4: C1-C2-N3-C4 93°; N8-C9-S10-O11 113°; C9-S10-N13-C14 61°; S10-N13-C14-C15 17°, 0.70